Computed reaction thermochemistry (isolated molecules, 298.15 K, from a machine-learned potential, ±3 kJ/mol):

{"reaction": "O=S(=O)(CO)NCS ⇌ O=CS(=O)(=O)NCS + [H][H] (hydrogen)", "type": "loss of hydrogen from the alcohol", "heat_of_reaction_kj_per_mol": 109.5, "delta_g_kj_per_mol": 71.2}
{"reaction": "O=S(=O)(CO)NCS + ClCl (chlorine) ⇌ O=S(=O)(CO)NC(S)Cl + Cl (hydrogen chloride)", "type": "chlorination of a saturated carbon", "heat_of_reaction_kj_per_mol": -115.4, "delta_g_kj_per_mol": -112.4}
{"reaction": "O=S(=O)(CO)NCS + ClCl (chlorine) ⇌ O=S(=O)(NCS)C(O)Cl + Cl (hydrogen chloride)", "type": "chlorination of a saturated carbon", "heat_of_reaction_kj_per_mol": -114.4, "delta_g_kj_per_mol": -111.7}